Reaction enthalpies from bond strengths (computed, gas phase, 298.15 K, bond dissociation enthalpies in kJ/mol, machine-learned potential, ±1.9 kJ/mol):

CSCC(C)O + hydrogen bromide (Br) -> bromomethane (CBr) + CC(O)CS: ΔH 14.7 kJ/mol
  broken: C-S in CSCC(C)O 308.8, Br-H in hydrogen bromide (Br) 364.7
  formed: C-Br in bromomethane (CBr) 293.5, S-H in CC(O)CS 365.3

C#CCCN=NC + hydrogen chloride (Cl) -> CN=NCCl + propyne (C#CC): ΔH 33.1 kJ/mol
  broken: C-C in C#CCCN=NC 278.9, Cl-H in hydrogen chloride (Cl) 431.1
  formed: C-Cl in CN=NCCl 294.0, C-H in propyne (C#CC) 382.9